## Calculated enthalpies of homolysis (gas phase, 298.15 K, ±2 kJ/mol)

### COC(=O)c1ccc2ccc(CN)nc2c1

bond	radicals formed	enthalpy of homolysis (kJ/mol)
C-N	[CH2]c1ccc2ccc(C(=O)OC)cc2n1 + [NH2]	312.9
C-H	COC(=O)c1ccc2ccc([CH]N)nc2c1 + [H]	335.1
C-O	[CH3] + NCc1ccc2ccc(C([O])=O)cc2n1	367.7
C-C	COC(=O)c1ccc2cc[c]nc2c1 + [CH2]N	384.2
C-H	[CH2]OC(=O)c1ccc2ccc(CN)nc2c1 + [H]	415.0
N-H	COC(=O)c1ccc2ccc(C[NH])nc2c1 + [H]	418.3
C-O	C[O] + NCc1ccc2ccc([C]=O)cc2n1	420.7
C-C	CO[C]=O + NCc1ccc2cc[c]cc2n1	450.4
C-H	COC(=O)c1ccc2[c]cc(CN)nc2c1 + [H]	470.2
C-H	COC(=O)c1ccc2c[c]c(CN)nc2c1 + [H]	471.9
C-H	COC(=O)c1c[c]c2ccc(CN)nc2c1 + [H]	473.0
C-H	COC(=O)c1[c]cc2ccc(CN)nc2c1 + [H]	478.9
C-H	COC(=O)c1[c]c2nc(CN)ccc2cc1 + [H]	484.3

### c1coc(-c2c[nH]c3ccccc23)c1

bond	radicals formed	enthalpy of homolysis (kJ/mol)
N-H	C1=C(c2ccco2)c2ccccc2[N]1 + [H]	353.0
C-H	[c]1cccc2[nH]cc(-c3ccco3)c12 + [H]	470.5
C-H	[c]1ccc2c(-c3ccco3)c[nH]c2c1 + [H]	473.0
C-H	[c]1ccc2[nH]cc(-c3ccco3)c2c1 + [H]	473.1
C-H	[c]1cccc2c(-c3ccco3)c[nH]c12 + [H]	474.8
C-H	[c]1[nH]c2ccccc2c1-c1ccco1 + [H]	489.5
C-H	[c]1ccoc1-c1c[nH]c2ccccc12 + [H]	499.4
C-H	[c]1coc(-c2c[nH]c3ccccc23)c1 + [H]	501.3
C-H	[c]1ccc(-c2c[nH]c3ccccc23)o1 + [H]	501.4
C-C	[c]1ccco1 + [c]1c[nH]c2ccccc12	565.4

### Fc1ccncc1F

bond	radicals formed	enthalpy of homolysis (kJ/mol)
C-H	Fc1[c]nccc1F + [H]	453.4
C-H	Fc1c[c]ncc1F + [H]	454.6
C-H	Fc1[c]cncc1F + [H]	482.6
C-F	Fc1[c]cncc1 + [F]	516.9
C-F	[F] + Fc1[c]ccnc1	520.4

### OCCN=CCC1CC1

bond	radicals formed	enthalpy of homolysis (kJ/mol)
C-N	[CH2]CO + [N]=CCC1CC1	322.2
C-C	[CH2]O + [CH2]N=CCC1CC1	322.8
C-H	OCCN=C[CH]C1CC1 + [H]	354.5
C-H	OC[CH]N=CCC1CC1 + [H]	363.0
C-C	[CH2]C=NCCO + [CH]1CC1	365.1
C-C	[CH]=NCCO + [CH2]C1CC1	367.6
C-H	O[CH]CN=CCC1CC1 + [H]	396.9
C-O	[OH] + [CH2]CN=CCC1CC1	403.6
C-H	OCCN=[C]CC1CC1 + [H]	409.0
O-H	[O]CCN=CCC1CC1 + [H]	446.1
C-H	OCCN=CC[C]1CC1 + [H]	446.5
C-H	OCCN=CCC1[CH]C1 + [H]	456.1

### COC(=O)COCC(C)=O

bond	radicals formed	enthalpy of homolysis (kJ/mol)
C-O	[CH2]C(=O)OC + CC(=O)C[O]	330.0
C-C	[CH2]OCC(=O)OC + C[C]=O	335.8
C-O	COC(=O)C[O] + [CH2]C(C)=O	336.5
C-H	COC(=O)CO[CH]C(C)=O + [H]	353.5
C-C	COC(=O)COC[C]=O + [CH3]	354.1
C-C	CO[C]=O + [CH2]OCC(C)=O	371.0
C-H	COC(=O)[CH]OCC(C)=O + [H]	373.3
C-O	[CH3] + CC(=O)COCC([O])=O	374.0
C-H	[CH2]C(=O)COCC(=O)OC + [H]	401.5
C-H	[CH2]OC(=O)COCC(C)=O + [H]	417.7
C-O	C[O] + CC(=O)COC[C]=O	418.4

### N#CCOc1cccc(C#N)c1

bond	radicals formed	enthalpy of homolysis (kJ/mol)
C-O	[CH2]C#N + N#Cc1cccc([O])c1	235.5
C-H	N#C[CH]Oc1cccc(C#N)c1 + [H]	374.6
C-O	N#CC[O] + N#Cc1c[c]ccc1	427.4
C-C	[C]#N + [CH2]Oc1cccc(C#N)c1	471.1
C-H	N#CCOc1[c]ccc(C#N)c1 + [H]	472.9
C-H	N#CCOc1c[c]cc(C#N)c1 + [H]	475.4
C-H	N#CCOc1[c]c(C#N)ccc1 + [H]	479.3
C-H	N#CCOc1cc[c]c(C#N)c1 + [H]	484.0
C-C	N#CCOc1c[c]ccc1 + [C]#N	555.9